Reaction enthalpies from bond strengths, computed (isolated molecules, 298.15 K, bond dissociation enthalpies in kJ/mol, ±1.8 kJ/mol):

Brc1nnc[nH]1 + O -> Oc1nnc[nH]1 + Br: ΔH -18.1 kJ/mol
  broken: C-Br in Brc1nnc[nH]1 352.9, O-H in O 496.4
  formed: C-O in Oc1nnc[nH]1 502.7, Br-H in Br 364.7